Computed reaction enthalpies from bond strengths (isolated molecules, 298.15 K, bond dissociation enthalpies in kJ/mol, ±2 kJ/mol)

C=Cc1ccc(C(C)(C)C)nn1 + ClCl -> C=Cc1ccc(C(C)(C)Cl)nn1 + CCl: ΔH -92.9 kJ/mol
  broken: C-C in C=Cc1ccc(C(C)(C)C)nn1 314.8, Cl-Cl in ClCl 242.0
  formed: C-Cl in C=Cc1ccc(C(C)(C)Cl)nn1 300.0, C-Cl in CCl 349.7

C=CC(F)OC(=O)CCN + CCl -> C=CC(F)OC(C)=O + NCCCl: ΔH -8.0 kJ/mol
  broken: C-C in C=CC(F)OC(=O)CCN 398.5, C-Cl in CCl 349.7
  formed: C-C in C=CC(F)OC(C)=O 396.6, C-Cl in NCCCl 359.6

CN(C)C1CC(Cl)OC1=O + C -> CN(C)C + O=C1CCC(Cl)O1: ΔH 14.8 kJ/mol
  broken: N-C in CN(C)C1CC(Cl)OC1=O 308.4, C-H in C 438.0
  formed: N-C in CN(C)C 329.9, C-H in O=C1CCC(Cl)O1 401.7

BrC=Cc1ccco1 + BrBr -> Brc1ccco1 + BrC=CBr: ΔH 31.1 kJ/mol
  broken: C-C in BrC=Cc1ccco1 523.9, Br-Br in BrBr 192.5
  formed: C-Br in Brc1ccco1 359.6, C-Br in BrC=CBr 325.7